Conformers of C/C(=C\CC#N)CN, computed (isolated molecules, atoms numbered as in the SMILES, hydrogens last, from a machine-learned potential, ±0.4 kJ/mol):

| conformer | shape | energy above the lowest (kJ/mol) |
| --- | --- | --- |
| 1 | C2-C3-C4-C5 -121°; C1-C2-C7-N8 62°; C2-C7-N8-H17 69° | 0.0 |
| 2 | C2-C3-C4-C5 121°; C1-C2-C7-N8 63°; C2-C7-N8-H17 -172° | 0.4 |
| 3 | C2-C3-C4-C5 119°; C1-C2-C7-N8 -179°; C2-C7-N8-H17 -59° | 1.0 |
| 4 | C2-C3-C4-C5 -114°; C1-C2-C7-N8 173°; C2-C7-N8-H17 -72° | 1.0 |
| 5 | C2-C3-C4-C5 115°; C1-C2-C7-N8 62°; C2-C7-N8-H17 53° | 3.1 |

18
C/C(=C\CC#N)CN conformer 1, 0.0 kJ/mol
C -1.379 -0.940 -0.114
C -0.388 0.181 -0.187
C 0.886 0.074 -0.579
C 1.573 -1.181 -1.044
C 2.738 -1.491 -0.210
N 3.656 -1.713 0.457
C -0.911 1.530 0.231
N -1.321 1.497 1.635
H -1.899 -0.897 0.841
H -2.132 -0.825 -0.897
H -0.928 -1.922 -0.220
H 1.505 0.963 -0.578
H 1.927 -1.060 -2.069
H 0.906 -2.039 -1.033
H -0.157 2.292 0.009
H -1.799 1.766 -0.361
H -0.505 1.402 2.227
H -1.773 2.363 1.892

18
C/C(=C\CC#N)CN conformer 2, 0.4 kJ/mol
C -0.511 -1.339 -0.811
C 0.208 -0.273 -0.042
C -0.341 0.838 0.458
C -1.785 1.248 0.352
C -2.392 1.414 1.676
N -2.856 1.545 2.727
C 1.679 -0.518 0.167
N 2.374 -0.549 -1.121
H 0.036 -1.555 -1.727
H -1.532 -1.073 -1.067
H -0.537 -2.260 -0.226
H 0.292 1.525 1.009
H -2.374 0.522 -0.202
H -1.872 2.203 -0.169
H 1.810 -1.498 0.632
H 2.073 0.230 0.863
H 3.334 -0.839 -0.998
H 2.395 0.380 -1.520

18
C/C(=C\CC#N)CN conformer 3, 1.0 kJ/mol
C -1.060 0.262 1.513
C -0.544 -0.042 0.138
C 0.645 0.330 -0.342
C 1.693 1.130 0.383
C 2.942 0.372 0.519
N 3.920 -0.237 0.611
C -1.520 -0.844 -0.697
N -1.150 -1.223 -2.045
H -1.992 0.826 1.448
H -0.366 0.829 2.125
H -1.288 -0.667 2.038
H 0.914 0.037 -1.349
H 1.923 2.041 -0.171
H 1.370 1.431 1.375
H -2.457 -0.283 -0.747
H -1.759 -1.756 -0.144
H -0.954 -0.409 -2.611
H -0.317 -1.795 -2.044

18
C/C(=C\CC#N)CN conformer 4, 1.0 kJ/mol
C 1.113 1.395 0.441
C 0.513 0.074 0.063
C -0.636 -0.102 -0.593
C -1.548 0.984 -1.094
C -2.839 0.965 -0.398
N -3.852 0.939 0.160
C 1.342 -1.104 0.508
N 0.691 -2.388 0.293
H 1.132 1.503 1.527
H 0.579 2.247 0.031
H 2.147 1.451 0.098
H -0.952 -1.115 -0.803
H -1.747 0.846 -2.157
H -1.117 1.975 -0.973
H 1.630 -0.928 1.553
H 2.273 -1.097 -0.066
H -0.073 -2.506 0.945
H 1.344 -3.139 0.466